## Reaction energies (calculated, gas phase, 298.15 K, ±5 kJ/mol)

| reaction | type | heat of reaction (kJ/mol) |
| --- | --- | --- |
| CC(=O)OCCC(Cc1ccccc1[N+](=O)[O-])CC(C)C + O -> CC(=O)OCCC(Cc1ccccc1)CC(C)C + O[N+](=O)[O-] | reverse of the nitration of the aromatic ring with nitric acid | 123.2 |